## Calculated isomers (gas phase, 298.15 K)

### C6H13BrOSi (±0.19 kcal/mol)

{"isomer": "C[Si](C)(C)C/C(O)=C\\Br", "relative_enthalpy_kcal_per_mol": 3.3}
{"isomer": "C[Si](C)(C)C/C(O)=C/Br", "relative_enthalpy_kcal_per_mol": 0.0}

### C8H10N2O (±0.5 kcal/mol)

{"isomer": "C=CCc1nccc(CO)n1", "relative_enthalpy_kcal_per_mol": 27.9}
{"isomer": "CC(=O)c1nc(C2CC2)c[nH]1", "relative_enthalpy_kcal_per_mol": 24.4}
{"isomer": "CCc1ncc(C(C)=O)cn1", "relative_enthalpy_kcal_per_mol": 10.5}
{"isomer": "N=C(O)Cc1ccc(N)cc1", "relative_enthalpy_kcal_per_mol": 2.6}
{"isomer": "NCC(=O)Nc1ccccc1", "relative_enthalpy_kcal_per_mol": 0.0}